## Computed bond strengths of C=CC=COCC=C (gas phase, 298.15 K, machine-learned potential, ±0.5 kcal/mol)

bond	radicals formed	bond dissociation enthalpy (kcal/mol)
C-O	C=CC=C[O] + allyl radical, [CH2]C=C	40.7
C-H	C=C[CH]OC=CC=C + hydrogen atom, [H]	82.1
C-C	[CH2]OC=CC=C + vinyl radical, [CH]=C	98.5
C-O	[CH]=CC=C + C=CC[O]	101.5
C-H	C=[C]C=COCC=C + hydrogen atom, [H]	103.5
C-H	C=C[C]=COCC=C + hydrogen atom, [H]	104.6
C-H	C=[C]COC=CC=C + hydrogen atom, [H]	109.2
C-H	C=CC=[C]OCC=C + hydrogen atom, [H]	110.1
C-H	[CH]=CCOC=CC=C + hydrogen atom, [H]	111.5
C-H	[CH]=CC=COCC=C + hydrogen atom, [H]	111.8
C-C	vinyl radical, [CH]=C + [CH]=COCC=C	116.8